# Electron affinities of radicals (calculated, gas phase, 298.15 K, machine-learned potential, ±2 kJ/mol)

{"radical": "CN(C)CC[C](C=O)CC(C)(C)C", "anion": "CN(C)CC[C-](C=O)CC(C)(C)C", "electron_affinity_kj_per_mol": 168}
{"radical": "[NH]c1ccc(C2COOC2)cc1", "anion": "[NH-]c1ccc(C2COOC2)cc1", "electron_affinity_kj_per_mol": 179}
{"radical": "C=Cc1coc([S])n1", "anion": "C=Cc1coc([S-])n1", "electron_affinity_kj_per_mol": 272}
{"radical": "CC(C)[CH]C(N)=O", "anion": "CC(C)[CH-]C(N)=O", "electron_affinity_kj_per_mol": 142}
{"radical": "CC(C)CC([NH])=O", "anion": "CC(C)CC([NH-])=O", "electron_affinity_kj_per_mol": 275}
{"radical": "[CH2]C(=O)NCC=NCN(C)C", "anion": "[CH2-]C(=O)NCC=NCN(C)C", "electron_affinity_kj_per_mol": 155}
{"radical": "CC(=O)[N]CC=NCN(C)C", "anion": "CC(=O)[N-]CC=NCN(C)C", "electron_affinity_kj_per_mol": 287}
{"radical": "CN(C)COC(=O)[N]CC(F)(F)F", "anion": "CN(C)COC(=O)[N-]CC(F)(F)F", "electron_affinity_kj_per_mol": 317}
{"radical": "[O]Cc1ccc2c(F)c[nH]c2c1", "anion": "[O-]Cc1ccc2c(F)c[nH]c2c1", "electron_affinity_kj_per_mol": 215}
{"radical": "OCc1ccc2c(c1)[N]C=C2F", "anion": "OCc1ccc2c(F)c[n-]c2c1", "electron_affinity_kj_per_mol": 254}
{"radical": "C[N]C(=O)NCC(N)=O", "anion": "C[N-]C(=O)NCC(N)=O", "electron_affinity_kj_per_mol": 276}
{"radical": "CNC(=O)[N]CC(N)=O", "anion": "CNC(=O)[N-]CC(N)=O", "electron_affinity_kj_per_mol": 279}
{"radical": "CNC(=O)N[CH]C(N)=O", "anion": "CNC(=O)N[CH-]C(N)=O", "electron_affinity_kj_per_mol": 158}
{"radical": "CNC(=O)NCC([NH])=O", "anion": "CNC(=O)NCC([NH-])=O", "electron_affinity_kj_per_mol": 323}
{"radical": "[CH2]S(=O)(=O)COC(=O)CN", "anion": "[CH2-]S(=O)(=O)COC(=O)CN", "electron_affinity_kj_per_mol": 254}
{"radical": "CS(=O)(=O)[CH]OC(=O)CN", "anion": "CS(=O)(=O)[CH-]OC(=O)CN", "electron_affinity_kj_per_mol": 218}
{"radical": "CS(=O)(=O)COC(=O)[CH]N", "anion": "CS(=O)(=O)COC(=O)[CH-]N", "electron_affinity_kj_per_mol": 172}
{"radical": "CS(=O)(=O)COC(=O)C[NH]", "anion": "CS(=O)(=O)COC(=O)C[NH-]", "electron_affinity_kj_per_mol": 185}